**Reaction energies (computed, gas phase, 298.15 K, ±0.5 kcal/mol)**

| reaction | type | ΔH (kcal/mol) |
| --- | --- | --- |
| NN=CC=O + OO -> NN=CC(=O)O + O | oxidation of the C(=O)-H group with hydrogen peroxide | -87.1 |
| NN=CC=O + C -> C=O + CC=NN | exchange of groups with methane | 12.6 |